Vibrations, calculated (isolated molecules, harmonic)

NCCOCOCc1ccc(F)cc1, C10H14FNO2:

Harmonic vibrations (cm^-1): 27, 35, 57, 66, 93, 143, 207, 218, 246, 266, 312, 322, 375, 397, 423, 426, 482, 511, 562, 644, 650, 727, 795, 834, 837, 853, 874, 890, 924, 956, 978, 1003, 1005, 1006, 1036, 1091, 1108, 1118, 1140, 1163, 1176, 1180, 1230, 1251, 1258, 1265, 1273, 1323, 1327, 1344, 1352, 1404, 1416, 1436, 1452, 1452, 1507, 1516, 1518, 1520, 1558, 1646, 1651, 1661, 3001, 3013, 3015, 3027, 3080, 3081, 3086, 3090, 3165, 3182, 3213, 3216, 3504, 3589
Zero-point energy: 146.9 kcal/mol
Entropy at 298.15 K (vibrations below 60 cm^-1 counted as 60): 491.0 J/(mol K)
Rotational constants (GHz): 1.243, 0.334, 0.280

NCOCOCB(O)O, C3H10BNO4:

Harmonic vibrations (cm^-1): 38, 49, 53, 108, 123, 159, 298, 307, 332, 372, 431, 463, 512, 592, 629, 662, 804, 829, 917, 942, 961, 1022, 1049, 1070, 1127, 1160, 1189, 1207, 1247, 1258, 1295, 1306, 1394, 1416, 1423, 1452, 1475, 1494, 1529, 1537, 1681, 2944, 2987, 3022, 3029, 3054, 3106, 3528, 3616, 3815, 3861
Zero-point energy: 98.5 kcal/mol
Entropy at 298.15 K (vibrations below 60 cm^-1 counted as 60): 430.1 J/(mol K)
Rotational constants (GHz): 4.269, 0.591, 0.543

NCOCOCC(=O)O, C4H9NO4:

Harmonic vibrations (cm^-1): 38, 51, 68, 80, 153, 247, 291, 352, 360, 456, 481, 512, 634, 652, 663, 823, 872, 938, 951, 982, 1045, 1103, 1148, 1170, 1186, 1224, 1260, 1300, 1326, 1340, 1394, 1415, 1429, 1448, 1479, 1527, 1535, 1680, 1836, 3033, 3044, 3051, 3097, 3119, 3126, 3528, 3616, 3777
Zero-point energy: 92.7 kcal/mol
Entropy at 298.15 K (vibrations below 60 cm^-1 counted as 60): 417.4 J/(mol K)
Rotational constants (GHz): 4.073, 0.697, 0.656

NCOCOCCCl, C4H10ClNO2:

Harmonic vibrations (cm^-1): 38, 54, 76, 122, 148, 208, 309, 347, 389, 455, 493, 631, 791, 802, 815, 924, 946, 987, 1066, 1068, 1113, 1147, 1156, 1192, 1219, 1283, 1301, 1306, 1343, 1402, 1417, 1423, 1447, 1502, 1504, 1518, 1533, 1678, 3023, 3030, 3045, 3081, 3091, 3100, 3134, 3166, 3527, 3617
Zero-point energy: 95.7 kcal/mol
Entropy at 298.15 K (vibrations below 60 cm^-1 counted as 60): 411.0 J/(mol K)
Rotational constants (GHz): 3.412, 0.680, 0.620